## Geometry and vibrations of CN/C=C\c1ccnnc1, C7H9N3, computed (isolated molecules, Å, at the energy minimum)

19
CN/C=C\c1ccnnc1
C -0.607 -1.134 0.503
C 0.379 -0.898 -3.050
H 0.573 -1.953 -3.230
C 0.736 0.946 1.027
H 1.646 2.779 1.706
N 0.491 -0.630 -1.627
C -1.187 0.471 2.294
H -1.205 -1.880 1.007
C -0.334 0.088 1.240
H -0.518 -2.373 -1.182
H 1.511 0.734 0.304
C -0.237 -1.414 -0.765
N -1.051 1.562 3.029
N -0.030 2.395 2.792
C 0.831 2.080 1.831
H -0.605 -0.650 -3.456
H 1.133 -0.324 -3.582
H 0.510 0.349 -1.392
H -2.036 -0.149 2.551

Harmonic vibrations (cm^-1): 48, 112, 118, 169, 192, 253, 324, 382, 396, 512, 567, 635, 678, 739, 744, 776, 838, 882, 950, 966, 991, 1002, 1018, 1066, 1122, 1150, 1176, 1182, 1195, 1258, 1319, 1336, 1381, 1427, 1471, 1476, 1503, 1506, 1534, 1583, 1624, 1697, 3019, 3104, 3143, 3172, 3174, 3184, 3198, 3203, 3587
Zero-point energy: 97.3 kcal/mol
Entropy at 298.15 K (vibrations below 60 cm^-1 counted as 60): 396.5 J/(mol K)
Rotational constants (GHz): 3.560, 0.713, 0.617